# Computed geometry (gas phase, Å, at the energy minimum)

## CC[C@H]1CC[C@@H](/C=N\c2ccc3nnsc3c2)NC1, C14H18N4S

Rotational constants (GHz): 0.867, 0.152, 0.146

37
C14H18N4S
H -0.437 1.574 0.670
C -1.398 -2.152 1.762
H -0.800 2.162 -1.803
C 0.949 0.054 0.043
C -0.601 -3.327 -0.219
H 1.166 1.746 1.367
H 2.028 -0.048 -0.106
H -0.746 5.352 0.256
N -1.902 -1.286 -0.435
H 1.473 0.553 -2.659
H 0.668 -0.648 0.827
S 0.821 -5.724 0.315
H -1.072 3.727 0.837
C 0.768 3.921 -0.312
C -1.243 -0.463 -1.148
C 0.632 1.488 0.450
C -0.162 -4.174 2.026
C -0.050 -4.291 0.633
H -0.940 -3.024 3.672
H -1.952 -1.313 2.160
C 1.004 2.454 -0.671
C 0.262 -0.315 -1.280
H 0.655 -1.275 -1.618
C -0.678 4.297 -0.003
H -1.833 0.210 -1.766
N 0.986 -6.076 1.994
C 0.276 2.036 -1.947
C -0.847 -3.093 2.599
H 1.390 4.165 0.552
N 0.435 -5.200 2.727
H 2.079 2.336 -0.860
N 0.513 0.649 -2.353
H -0.537 -3.413 -1.294
C -1.259 -2.253 0.358
H -1.333 4.130 -0.858
H 0.558 2.680 -2.781
H 1.129 4.543 -1.136

## NC(=O)[C@H]1CN(C(N)=O)CCO1, C6H11N3O3

Rotational constants (GHz): 1.371, 0.870, 0.662

23
C6H11N3O3
C -0.670 1.115 -0.584
C 1.454 0.225 -1.592
C 0.078 0.583 1.760
N -0.036 -0.315 2.755
H 0.105 -1.840 -1.915
H -0.126 2.046 -0.479
C -0.948 -1.645 -0.042
H -0.038 -1.883 0.518
C -0.563 -1.142 -1.418
H -1.458 -1.001 -2.030
C -1.097 0.590 0.776
N 0.124 0.121 -1.264
H 3.065 1.333 -1.348
H -1.854 1.252 1.202
H -1.572 1.307 -1.172
O -1.723 -0.682 0.682
O 1.005 1.372 1.661
H 1.860 1.663 -0.213
H 0.681 -0.364 3.455
H -1.574 -2.532 -0.100
H -0.809 -0.954 2.762
O 2.022 -0.628 -2.255
N 2.078 1.379 -1.159

## CC(=O)[C@H]1C[C@H]1N(C)C, C7H13NO

Rotational constants (GHz): 2.501, 1.180, 1.055

22
C7H13NO
H -0.605 -0.717 -1.833
N 0.026 -0.676 0.756
H -0.277 0.067 2.728
C -0.386 -2.037 1.059
H 1.664 -0.199 -1.082
H -1.213 -2.070 1.783
C -0.756 1.216 -0.757
C -1.299 -0.089 -1.295
H -2.314 -0.096 -1.659
H -1.443 2.045 -0.674
C -1.056 0.051 0.166
C 0.501 -0.001 1.954
C 1.636 0.740 -1.633
H 1.330 0.520 -2.657
C 0.643 1.676 -1.002
H 1.348 -0.547 2.366
H 0.457 -2.585 1.476
H -0.708 -2.533 0.145
H 2.613 1.214 -1.640
O 0.946 2.815 -0.704
H 0.824 1.008 1.703
H -1.931 0.197 0.801

## CC(=O)[C@H]1C[C@@H]1N(C)C, C7H13NO

Rotational constants (GHz): 3.221, 0.923, 0.824

22
C7H13NO
H 0.275 -0.771 1.226
H -3.175 -0.315 -0.111
H -1.522 -2.653 0.865
H 0.720 3.223 0.232
H 1.067 -1.294 -1.711
H -0.762 -2.943 -0.712
C -1.507 -2.346 -0.191
H 0.329 1.029 -1.261
C 0.111 -0.651 0.155
H 2.367 3.307 0.909
H -2.485 -2.553 -0.622
C 1.696 1.333 0.442
C -2.193 -0.110 0.313
C 0.846 0.520 -0.462
H 2.196 -1.217 -0.253
C 1.273 -0.913 -0.723
O 2.325 0.824 1.349
H 2.101 3.001 -0.827
H -2.236 -0.297 1.396
H -1.959 0.942 0.154
C 1.730 2.815 0.182
N -1.197 -0.934 -0.351